Calculated reaction thermochemistry (gas phase, 298.15 K, machine-learned potential, ±0.6 kcal/mol)

reaction: reaction enthalpy (kcal/mol) | ΔG (kcal/mol)
COCC(O)CF ⇌ COCC(=O)CF + hydrogen, [H][H]: 20.6 | 11.5
COCC(O)CF + chlorine, ClCl ⇌ COCC(O)(Cl)CF + hydrogen chloride, Cl: -33.0 | -32.1
CN(C)c1cnccn1 + chlorine, ClCl ⇌ CN(C)c1cncc(Cl)n1 + hydrogen chloride, Cl: -30.9 | -30.6
CN(C)c1cnccn1 + nitric acid, O[N+](=O)[O-] ⇌ CN(C)c1cnc([N+](=O)[O-])cn1 + water, O: -29.3 | -28.5
COC(=O)CC(C)(C)N + chlorine, ClCl ⇌ COC(=O)CC(C)(N)CCl + hydrogen chloride, Cl: -28.9 | -28.2
COC(=O)CC(C)(C)N + water, O ⇌ CC(C)(N)CC(=O)O + methanol, CO: 3.9 | 3.1
N=C(O)CCl + chlorine, ClCl ⇌ N=C(O)C(Cl)Cl + hydrogen chloride, Cl: -22.8 | -22.2
N=C(O)CCl + hydrogen, [H][H] ⇌ NC(O)CCl: -15.7 | -6.9
acetylcyclopentane, CC(=O)C1CCCC1 + water, O ⇌ CC(O)(O)C1CCCC1: -4.6 | 7.2
acetylcyclopentane, CC(=O)C1CCCC1 + chlorine, ClCl ⇌ CC(=O)C1CCCC1Cl + hydrogen chloride, Cl: -31.5 | -30.8
N=C(CC(=O)O)OCN + chlorine, ClCl ⇌ N=C(OCN)C(Cl)C(=O)O + hydrogen chloride, Cl: -23.1 | -22.5
N=C(CC(=O)O)OCN ⇌ CC(=N)OCN + carbon dioxide, O=C=O: -8.8 | -19.6
CCN=O + chlorine, ClCl ⇌ CC(Cl)N=O + hydrogen chloride, Cl: -27.9 | -27.9
CCN=O + chlorine, ClCl ⇌ O=NCCCl + hydrogen chloride, Cl: -26.0 | -25.7